Bonds broken and formed, calculated (gas phase, 298.15 K, bond dissociation enthalpies in kJ/mol, ±2 kJ/mol)

CC(=O)Oc1cnco1 + chlorine (ClCl) → Clc1cnco1 + CC(=O)OCl; broken C-O in CC(=O)Oc1cnco1 445.3, Cl-Cl in chlorine (ClCl) 242.0; formed C-Cl in Clc1cnco1 423.8, O-Cl in CC(=O)OCl 196.7; ΔH 687.3 - 620.5 = 66.8 kJ/mol

C#Cc1cnc(N)nc1 + water (O) → C#Cc1cnc(O)nc1 + ammonia (N); broken C-N in C#Cc1cnc(N)nc1 471.2, O-H in water (O) 496.4; formed C-O in C#Cc1cnc(O)nc1 496.4, N-H in ammonia (N) 448.6; ΔH 967.6 - 945.0 = 22.6 kJ/mol

CC(C)(C#N)CS + hydrogen peroxide (OO) → methanol (CO) + CC(O)(C#N)CS; broken C-C in CC(C)(C#N)CS 335.2, O-O in hydrogen peroxide (OO) 209.5; formed C-O in methanol (CO) 384.1, C-O in CC(O)(C#N)CS 364.5; ΔH 544.7 - 748.6 = -203.9 kJ/mol

CC(C)(CO)C(N)=O + methane (C) → CC(C)(C)C(N)=O + methanol (CO); broken C-C in CC(C)(CO)C(N)=O 336.3, C-H in methane (C) 438.0; formed C-C in CC(C)(C)C(N)=O 335.7, C-H in methanol (CO) 401.6; ΔH 774.3 - 737.3 = 37.0 kJ/mol